**Conformers of COC(=O)CC(=O)/C=C\CN(C)C (computed, isolated molecules, atoms numbered as in the SMILES, hydrogens last, ±0.4 kJ/mol)**

conformer,shape,relative energy (kJ/mol)
1,C1-O2-C3-O4 4°; O2-C3-C5-C6 85°; C3-C5-C6-O7 -2°; C5-C6-C8-C9 -166°; C8-C9-C10-N11 161°,0.0
2,C1-O2-C3-O4 4°; O2-C3-C5-C6 84°; C3-C5-C6-O7 -2°; C5-C6-C8-C9 167°; C8-C9-C10-N11 -162°,0.1
3,C1-O2-C3-O4 0°; O2-C3-C5-C6 176°; C3-C5-C6-O7 -117°; C5-C6-C8-C9 161°; C8-C9-C10-N11 -159°,1.8
4,C1-O2-C3-O4 -1°; O2-C3-C5-C6 179°; C3-C5-C6-O7 115°; C5-C6-C8-C9 170°; C8-C9-C10-N11 -163°,1.9
5,C1-O2-C3-O4 1°; O2-C3-C5-C6 102°; C3-C5-C6-O7 128°; C5-C6-C8-C9 -177°; C8-C9-C10-N11 174°,3.4